Electron affinities of radicals (calculated, gas phase, 298.15 K, from a machine-learned potential, ±2 kJ/mol)

radical: anion | electron affinity (kJ/mol)
- CC(C)C1COC([O])C1: CC(C)C1COC([O-])C1 | 222